# Heats of reaction (calculated, gas phase, 298.15 K, ±0.6 kcal/mol)

reaction: reaction enthalpy (kcal/mol) | ΔG (kcal/mol) | log10 K
COC(C)CCC(C)=O + hydroxylamine (NO) = COC(C)CCC(C)=NO + water (O): -10.2 | -7.9 | 5.8
COC(C)CCC(C)=O + chlorine (ClCl) = COC(C)C(Cl)CC(C)=O + hydrogen chloride (Cl): -29.3 | -28.3 | 20.8
COC(C)CCC(C)C + methane (C) = propane (CCC) + CCCC(C)OC: 4.1 | 2.0 | -1.5
COC(C)CCC(C)C + chlorine (ClCl) = COC(C)CCC(C)(C)Cl + hydrogen chloride (Cl): -34.4 | -33.3 | 24.4
COC(C)CCC=O + water (O) = COC(C)CCC(O)O: -6.0 | 6.8 | -5.0
COC(C)CCC=O + methylamine (CN) = CN=CCCC(C)OC + water (O): -4.3 | -2.9 | 2.1
COC(C)CCCO + chlorine (ClCl) = COC(CCl)CCCO + hydrogen chloride (Cl): -27.6 | -27.2 | 19.9
COC(C)CCCO = C=CCC(C)OC + water (O): 9.8 | -2.6 | 1.9